Conformers of S=C(CCl)Cc1ccccc1 (computed, isolated molecules, atoms numbered as in the SMILES, hydrogens last, ±0.004 eV)

| conformer | shape | energy above the lowest (eV) |
| --- | --- | --- |
| 1 | S1-C2-C3-Cl4 -127°; S1-C2-C5-C6 -114°; C2-C5-C6-C7 -101° | 0.000 |
| 2 | S1-C2-C3-Cl4 134°; S1-C2-C5-C6 -83°; C2-C5-C6-C7 67° | 0.110 |
| 3 | S1-C2-C3-Cl4 88°; S1-C2-C5-C6 -122°; C2-C5-C6-C7 74° | 0.136 |
| 4 | S1-C2-C3-Cl4 87°; S1-C2-C5-C6 -127°; C2-C5-C6-C7 76° | 0.137 |